Bonds broken and formed (computed, gas phase, 298.15 K, bond dissociation enthalpies in kcal/mol, from a machine-learned potential, ±0.6 kcal/mol)

O=[N+]([O-])c1cnccc1C1CC1 + CCl (chloromethane) -> C (methane) + O=[N+]([O-])c1cnccc1C1(Cl)CC1
Broken: H-C in O=[N+]([O-])c1cnccc1C1CC1 98.0, C-Cl in CCl (chloromethane) 83.6
Formed: H-C in C (methane) 104.7, C-Cl in O=[N+]([O-])c1cnccc1C1(Cl)CC1 78.6
ΔH = 181.6 - 183.3 = -1.7 kcal/mol

OCc1ccncc1C1CC1 + ClCl (chlorine) -> Cl (hydrogen chloride) + OCc1ccnc(Cl)c1C1CC1
Broken: H-C in OCc1ccncc1C1CC1 106.6, Cl-Cl in ClCl (chlorine) 57.8
Formed: H-Cl in Cl (hydrogen chloride) 103.0, C-Cl in OCc1ccnc(Cl)c1C1CC1 90.9
ΔH = 164.4 - 193.9 = -29.5 kcal/mol